Reaction enthalpies from bond strengths, calculated (gas phase, 298.15 K, bond dissociation enthalpies in kcal/mol, ±0.5 kcal/mol)

CN(C)CC[N+](C)(C)[O-] + C (methane) -> CC[N+](C)(C)[O-] + CN(C)C (trimethylamine)
Broken: C-C in CN(C)CC[N+](C)(C)[O-] 82.4, C-H in C (methane) 104.7
Formed: C-C in CC[N+](C)(C)[O-] 91.0, C-H in CN(C)C (trimethylamine) 92.4
ΔH = 187.1 - 183.4 = 3.7 kcal/mol